Vibrations (computed, gas phase, harmonic):

CCOc1cc(CCO)ncn1, C8H12N2O2:

Harmonic vibrations (cm^-1): 23, 65, 94, 120, 161, 180, 216, 261, 266, 280, 353, 436, 456, 490, 565, 631, 667, 686, 788, 809, 818, 866, 875, 893, 954, 994, 998, 1012, 1078, 1081, 1107, 1141, 1176, 1187, 1222, 1229, 1268, 1304, 1317, 1350, 1364, 1389, 1399, 1426, 1457, 1467, 1473, 1495, 1505, 1507, 1517, 1530, 1596, 1650, 3002, 3039, 3054, 3068, 3090, 3100, 3112, 3135, 3143, 3188, 3217, 3716
Zero-point energy: 527 kJ/mol
Entropy at 298.15 K (vibrations below 60 cm^-1 counted as 60): 445.5 J/(mol K)
Rotational constants (GHz): 3.211, 0.405, 0.366

CCOc1cc(CCc2snc3c2CC3)cc(C)c1C(=O)O, C17H19NO3S:

Harmonic vibrations (cm^-1): 13, 31, 37, 47, 58, 63, 77, 82, 96, 142, 191, 208, 222, 230, 237, 247, 259, 293, 302, 318, 327, 355, 380, 408, 419, 448, 533, 540, 554, 564, 583, 600, 614, 630, 652, 668, 718, 748, 759, 763, 774, 805, 809, 816, 825, 864, 889, 890, 907, 924, 941, 996, 1013, 1034, 1040, 1055, 1057, 1063, 1084, 1087, 1104, 1144, 1162, 1185, 1191, 1194, 1202, 1213, 1240, 1242, 1251, 1281, 1307, 1315, 1324, 1342, 1375, 1399, 1402, 1425, 1433, 1446, 1458, 1464, 1474, 1482, 1487, 1488, 1496, 1496, 1508, 1512, 1527, 1531, 1612, 1615, 1660, 1806, 3025, 3048, 3051, 3052, 3054, 3072, 3080, 3082, 3095, 3107, 3127, 3133, 3134, 3136, 3140, 3142, 3163, 3185, 3538
Zero-point energy: 870 kJ/mol
Entropy at 298.15 K (vibrations below 60 cm^-1 counted as 60): 631.7 J/(mol K)
Rotational constants (GHz): 0.376, 0.223, 0.184

CCOc1cc(CN)[nH]n1, C6H11N3O:

Harmonic vibrations (cm^-1): 51, 80, 89, 128, 183, 245, 256, 277, 337, 363, 398, 516, 547, 656, 696, 708, 775, 781, 819, 866, 921, 992, 1006, 1034, 1074, 1090, 1139, 1174, 1186, 1188, 1201, 1283, 1304, 1327, 1395, 1406, 1427, 1456, 1494, 1508, 1509, 1522, 1533, 1552, 1621, 1661, 3020, 3046, 3050, 3069, 3087, 3130, 3137, 3276, 3508, 3599, 3687
Zero-point energy: 469 kJ/mol
Entropy at 298.15 K (vibrations below 60 cm^-1 counted as 60): 418.0 J/(mol K)
Rotational constants (GHz): 5.789, 0.570, 0.530

CCOc1cc(CN)cc2nc(S(=O)(=O)Nc3c[nH]cn3)nnc12, C13H15N7O3S:

Harmonic vibrations (cm^-1): 9, 20, 36, 44, 51, 82, 92, 95, 115, 130, 137, 162, 198, 205, 243, 249, 260, 271, 299, 313, 320, 335, 350, 378, 395, 417, 456, 476, 525, 534, 542, 571, 586, 621, 633, 644, 660, 684, 701, 707, 718, 758, 784, 799, 830, 831, 836, 851, 884, 894, 904, 920, 949, 973, 986, 1002, 1006, 1065, 1083, 1089, 1093, 1140, 1147, 1160, 1173, 1183, 1188, 1204, 1235, 1251, 1268, 1275, 1296, 1312, 1323, 1343, 1388, 1409, 1413, 1416, 1434, 1449, 1456, 1471, 1488, 1490, 1493, 1509, 1510, 1527, 1533, 1539, 1612, 1624, 1661, 1667, 3011, 3022, 3056, 3062, 3068, 3138, 3145, 3202, 3228, 3271, 3307, 3508, 3566, 3597, 3682
Zero-point energy: 779 kJ/mol
Entropy at 298.15 K (vibrations below 60 cm^-1 counted as 60): 646.9 J/(mol K)
Rotational constants (GHz): 0.334, 0.127, 0.118